Proton affinities of COC(Cc1ccc(C)cc1)=NCC1CCC1 (computed, gas phase, 298.15 K, ±3 kJ/mol)

ion formed,atom,proton affinity (kJ/mol)
COC(Cc1ccc(C)cc1)=[NH+]CC1CCC1,N,997.5